Deprotonation enthalpies (calculated, isolated molecules, 298.15 K, from a machine-learned potential, ±2 kJ/mol):

C=Cc1nc[nH]n1:

ion formed,atom,deprotonation enthalpy (kJ/mol)
C=Cc1nc[n-]n1,N,1425.8

CSc1ccccc1C(=O)O:

ion formed,atom,deprotonation enthalpy (kJ/mol)
CSc1ccccc1C(=O)[O-],O,1409.5

C=CCNC(=O)c1cccc(C(N)=O)c1:

ion formed,atom,deprotonation enthalpy (kJ/mol)
C=CC[N-]C(=O)c1cccc(C(N)=O)c1,N,1441.2
C=CCNC(=O)c1cccc(C([NH-])=O)c1,N,1455.3